**Computed conformers (isolated molecules, atoms numbered as in the SMILES, hydrogens last, from a machine-learned potential, ±0.1 kcal/mol)**

**C1CN[C@@H]2CCSCC[C@H]2C1**

| conformer | shape | energy above the lowest (kcal/mol) |
| --- | --- | --- |
| 1 | C5 on C4 equatorial; C9 on C10 equatorial | 0.00 |
| 2 | C5 on C4 equatorial; C9 on C10 equatorial | 0.15 |
| 3 | C5 on C4 equatorial; C9 on C10 equatorial | 1.11 |
| 4 | differs in other angles | 5.92 |

**O=C(/C=C(/O)c1ccccc1)CO**

| conformer | shape | energy above the lowest (kcal/mol) |
| --- | --- | --- |
| 1 | O1-C2-C3-C4 3°; C3-C4-O5-H15 172°; C3-C4-C6-C7 130°; O1-C2-C12-O13 0°; C2-C12-O13-H23 -1°; hydrogen bond O13-H···O1 1.98 Å | 0.00 |
| 2 | O1-C2-C3-C4 -1°; C3-C4-O5-H15 5°; C3-C4-C6-C7 42°; O1-C2-C12-O13 0°; C2-C12-O13-H23 1°; hydrogen bond O13-H···O1 1.98 Å | 0.70 |
| 3 | O1-C2-C3-C4 -179°; C3-C4-O5-H15 177°; C3-C4-C6-C7 -81°; O1-C2-C12-O13 3°; C2-C12-O13-H23 -3°; hydrogen bond O13-H···O1 1.94 Å | 1.09 |
| 4 | O1-C2-C3-C4 -178°; C3-C4-O5-H15 -4°; C3-C4-C6-C7 116°; O1-C2-C12-O13 7°; C2-C12-O13-H23 -7°; hydrogen bond O13-H···O1 1.95 Å | 1.22 |

**C=C[C@@H](OC/C=C/C)Oc1ccccc1**

| conformer | shape | energy above the lowest (kcal/mol) |
| --- | --- | --- |
| 1 | C1-C2-C3-O4 -132°; C2-C3-O4-C5 68°; C3-O4-C5-C6 101°; O4-C5-C6-C7 -116°; C2-C3-O9-C10 166° | 0.00 |
| 2 | C1-C2-C3-O4 18°; C2-C3-O4-C5 74°; C3-O4-C5-C6 -161°; O4-C5-C6-C7 124°; C2-C3-O9-C10 164° | 0.37 |
| 3 | C1-C2-C3-O4 -134°; C2-C3-O4-C5 58°; C3-O4-C5-C6 -112°; O4-C5-C6-C7 124°; C2-C3-O9-C10 164° | 0.84 |
| 4 | C1-C2-C3-O4 -127°; C2-C3-O4-C5 -172°; C3-O4-C5-C6 171°; O4-C5-C6-C7 122°; C2-C3-O9-C10 100° | 1.12 |
| 5 | C1-C2-C3-O4 -126°; C2-C3-O4-C5 -171°; C3-O4-C5-C6 172°; O4-C5-C6-C7 -1°; C2-C3-O9-C10 96° | 1.34 |

**C=C/C=N/C(F)F**

| conformer | shape | energy above the lowest (kcal/mol) |
| --- | --- | --- |
| 1 | C1-C2-C3-N4 -180°; C3-N4-C5-F6 -128° | 0.00 |
| 2 | C1-C2-C3-N4 -180°; C3-N4-C5-F6 60° | 1.86 |
| 3 | C1-C2-C3-N4 -1°; C3-N4-C5-F6 -128° | 2.60 |
| 4 | C1-C2-C3-N4 0°; C3-N4-C5-F6 60° | 4.55 |

**C=C/C=N\C(F)F**

| conformer | shape | energy above the lowest (kcal/mol) |
| --- | --- | --- |
| 1 | C1-C2-C3-N4 179°; C3-N4-C5-F6 -180° | 0.00 |
| 2 | C1-C2-C3-N4 41°; C3-N4-C5-F6 152° | 2.57 |
| 3 | C1-C2-C3-N4 -70°; C3-N4-C5-F6 -64° | 5.62 |
| 4 | C1-C2-C3-N4 43°; C3-N4-C5-F6 39° | 5.95 |

**N/C=C/C=C/C=C\C(N)=O**

| conformer | shape | energy above the lowest (kcal/mol) |
| --- | --- | --- |
| 1 | H11-N1-C2-C3 -18°; C2-C3-C4-C5 -180°; C4-C5-C6-C7 -180°; C6-C7-C8-N9 -180°; C7-C8-N9-H19 175° | 0.00 |
| 2 | H11-N1-C2-C3 19°; C2-C3-C4-C5 180°; C4-C5-C6-C7 -177°; C6-C7-C8-N9 33°; C7-C8-N9-H19 168° | 1.98 |
| 3 | H11-N1-C2-C3 -16°; C2-C3-C4-C5 17°; C4-C5-C6-C7 179°; C6-C7-C8-N9 177°; C7-C8-N9-H19 -172° | 2.82 |
| 4 | H11-N1-C2-C3 -15°; C2-C3-C4-C5 25°; C4-C5-C6-C7 -177°; C6-C7-C8-N9 34°; C7-C8-N9-H19 22° | 5.00 |
| 5 | H11-N1-C2-C3 -18°; C2-C3-C4-C5 -179°; C4-C5-C6-C7 42°; C6-C7-C8-N9 34°; C7-C8-N9-H19 -173° | 5.16 |